Reaction enthalpies from bond strengths, computed (gas phase, 298.15 K, bond dissociation enthalpies in kJ/mol, ±2 kJ/mol)

COC(=O)CC(=O)C(=O)C[N+](=O)[O-] + N -> COC(N)=O + CC(=O)C(=O)C[N+](=O)[O-]; broken C-C in COC(=O)CC(=O)C(=O)C[N+](=O)[O-] 356.6, N-H in N 448.6; formed C-N in COC(N)=O 435.9, C-H in CC(=O)C(=O)C[N+](=O)[O-] 399.1; ΔH 805.2 - 835.0 = -29.8 kJ/mol